Reaction energies, computed (isolated molecules, 298.15 K, from a machine-learned potential, ±0.6 kcal/mol)

| reaction | reaction enthalpy (kcal/mol) |
| --- | --- |
| CC(=O)NCC(C)OO + methane (C) = ethane (CC) + CC(CNC=O)OO | 9.3 |
| CC(=O)NCC(C)OO + hydrogen ([H][H]) = CC(=O)NCC(C)O + water (O) | -72.3 |
| CC(=O)NCC(C)OO + methane (C) = ethane (CC) + CC(=O)NCCOO | 6.9 |
| CC(=O)NCC(C)OO = CC(=O)CNC(C)=O + water (O) | -57.8 |
| CC(=O)NCC(C)OO + water (O) = acetic acid (CC(=O)O) + CC(CN)OO | 9.3 |
| CC(=O)NCC(C)OO + dimethyl sulfide (CSC) = CC(=O)NCC(C)O + dimethyl sulfoxide (CS(C)=O) | -41.8 |
| CC(=O)NCC(C)OO + chlorine (ClCl) = CC(CNC(=O)CCl)OO + hydrogen chloride (Cl) | -26.4 |
| CC(=O)NCC(C)OO + chlorine (ClCl) = CC(=O)NCC(CCl)OO + hydrogen chloride (Cl) | -27.3 |
| CC(=O)OCC(C)F + water (O) = acetic acid (CC(=O)O) + CC(F)CO | 2.5 |
| CC(=O)OCC(C)F + methane (C) = ethane (CC) + CC(F)COC=O | 10.2 |
| CC(=O)OCC(C)F + chlorine (ClCl) = CC(=O)OC(Cl)C(C)F + hydrogen chloride (Cl) | -29.2 |
| CC(=O)OCC(C)F + methane (C) = ethane (CC) + CC(=O)OCCF | 7.6 |
| CC(=O)OCC(C)F + chlorine (ClCl) = CC(F)COC(=O)CCl + hydrogen chloride (Cl) | -22.8 |
| CC(=O)OCC(C)O = CC(=O)COC(C)=O + hydrogen ([H][H]) | 16.3 |
| CC(=O)OCC(C)O + methane (C) = ethanol (CCO) + ethyl acetate (CCOC(C)=O) | 7.0 |
| CC(=O)OCC(C)O = C=CCOC(C)=O + water (O) | 14.4 |
| CC(=O)OCC(C)O = CC=COC(C)=O + water (O) | 11.1 |
| CC(=O)OCC(C)O + water (O) = acetic acid (CC(=O)O) + CC(O)CO | 3.5 |
| CC(=O)OCC(C)O + chlorine (ClCl) = CC(=O)OC(Cl)C(C)O + hydrogen chloride (Cl) | -30.4 |
| CC(=O)OCC(C)O + chlorine (ClCl) = CC(=O)OCC(C)(O)Cl + hydrogen chloride (Cl) | -35.3 |
| CC(=O)OCC(C)S + methane (C) = CC(C)S + methyl acetate (COC(C)=O) | 5.3 |
| CC(=O)OCC(C)S + methane (C) = ethyl acetate (CCOC(C)=O) + CCS | 4.5 |
| CC(=O)OCC(C)S + chlorine (ClCl) = CC(=O)OC(Cl)C(C)S + hydrogen chloride (Cl) | -30.3 |
| CC(=O)OCC(C)S + water (O) = acetic acid (CC(=O)O) + CC(S)CO | 2.5 |
| CC(=O)OCC(C)S + chlorine (ClCl) = CC(S)COC(=O)CCl + hydrogen chloride (Cl) | -22.9 |
| CC(Br)CC(C)(C)C + hydrogen chloride (Cl) = CC(Cl)CC(C)(C)C + hydrogen bromide (Br) | 1.7 |
| CC(Br)CC(C)(C)C = CC=CC(C)(C)C + hydrogen bromide (Br) | 15.3 |
| CC(Br)CC(C)(C)C + chlorine (ClCl) = CC(C)(C)CC(Br)CCl + hydrogen chloride (Cl) | -28.4 |
| CC(Br)CC(C)(C)C + chlorine (ClCl) = CC(C)(C)CC(C)(Cl)Br + hydrogen chloride (Cl) | -25.3 |
| CC(Br)CC(C)(C)C + methane (C) = neopentane (CC(C)(C)C) + CC(C)Br | -0.5 |
| CC(Br)CC(C)(C)C + methane (C) = isobutane (CC(C)C) + CCC(C)Br | 2.1 |
| CC(Br)CC(C)(C)C = C=CCC(C)(C)C + hydrogen bromide (Br) | 17.2 |
| CC(Br)CC(C)(C)C + ammonia (N) = CC(N)CC(C)(C)C + hydrogen bromide (Br) | 5.3 |
| CC(Br)CN(C)C + methane (C) = CC(C)Br + trimethylamine (CN(C)C) | 3.2 |
| CC(Br)CN(C)C + hydrogen chloride (Cl) = CC(Cl)CN(C)C + hydrogen bromide (Br) | 1.9 |
| CC(Br)CN(C)C + chlorine (ClCl) = CC(Br)CN(C)CCl + hydrogen chloride (Cl) | -33.9 |
| CC(Br)CN(C)C + chlorine (ClCl) = CC(Br)C(Cl)N(C)C + hydrogen chloride (Cl) | -34.5 |
| CC(Br)CN(C)C = CC=CN(C)C + hydrogen bromide (Br) | 13.4 |
| CC(Br)CN(C)C = C=CCN(C)C + hydrogen bromide (Br) | 19.2 |
| CC(Br)CN(C)C + ammonia (N) = CC(N)CN(C)C + hydrogen bromide (Br) | 3.9 |
| CC(Br)CS(C)(=O)=O = C=CCS(C)(=O)=O + hydrogen bromide (Br) | 17.2 |
| CC(Br)CS(C)(=O)=O + chlorine (ClCl) = CC(Cl)(Br)CS(C)(=O)=O + hydrogen chloride (Cl) | -25.2 |
| CC(Br)CS(C)(=O)=O + ammonia (N) = CC(N)CS(C)(=O)=O + hydrogen bromide (Br) | 2.2 |
| CC(Br)CS(C)(=O)=O = CC=CS(C)(=O)=O + hydrogen bromide (Br) | 16.9 |
| CC(Br)CS(C)(=O)=O + hydrogen chloride (Cl) = CC(Cl)CS(C)(=O)=O + hydrogen bromide (Br) | 1.4 |
| CC(Br)CS(C)(=O)=O + methane (C) = ethane (CC) + CS(=O)(=O)CCBr | 5.4 |
| CC(Br)CS(C)(=O)=O + chlorine (ClCl) = CC(Br)CS(=O)(=O)CCl + hydrogen chloride (Cl) | -23.3 |
| CC(Br)C[N+](=O)[O-] = CC=C[N+](=O)[O-] + hydrogen bromide (Br) | 16.0 |
| CC(Br)C[N+](=O)[O-] + 3 hydrogen ([H][H]) = CC(Br)CN + 2 water (O) | -105.7 |
| CC(Br)C[N+](=O)[O-] + chlorine (ClCl) = CC(Cl)(Br)C[N+](=O)[O-] + hydrogen chloride (Cl) | -24.4 |
| CC(Br)C[N+](=O)[O-] = C=CC[N+](=O)[O-] + hydrogen bromide (Br) | 19.0 |
| CC(Br)C[N+](=O)[O-] + chlorine (ClCl) = O=[N+]([O-])CC(Br)CCl + hydrogen chloride (Cl) | -26.4 |
| CC(Br)C[N+](=O)[O-] + hydrogen chloride (Cl) = CC(Cl)C[N+](=O)[O-] + hydrogen bromide (Br) | 1.9 |
| CC(Br)C[N+](=O)[O-] + ammonia (N) = CC(N)C[N+](=O)[O-] + hydrogen bromide (Br) | 3.3 |
| CC(Br)C[N+](=O)[O-] + methane (C) = CC(C)Br + nitromethane (C[N+](=O)[O-]) | 2.2 |